## Geometry (computed, gas phase, Å, at the energy minimum)

### CC(=O)Nc1cc(/C=C/CO)cc2c(F)cccc12, C15H14FNO2

33
C15H14FNO2
C 3.00 1.93 -0.41
C 2.03 -0.30 0.00
C -3.04 0.81 -0.25
H -3.95 2.78 -0.00
H -0.91 -3.18 0.38
H 1.53 4.89 -0.98
C -4.20 1.78 -0.32
H -0.01 -5.51 -0.08
H -5.01 1.39 0.29
C 0.59 1.68 -0.33
C 1.62 3.84 -0.76
H 3.80 3.86 -0.78
C 1.10 -2.53 0.39
O -0.20 -5.36 1.91
H 2.13 -2.86 0.48
H 3.02 -0.72 0.06
C 2.90 3.27 -0.66
N -1.81 1.42 -0.17
O -3.20 -0.39 -0.30
F 4.21 1.37 -0.32
H 1.49 -5.07 0.73
H -4.55 1.82 -1.35
C 0.41 -4.90 0.71
H -0.47 3.55 -0.72
H -1.83 2.42 -0.13
C 1.88 1.09 -0.24
H 0.08 -4.78 2.62
C -0.54 0.83 -0.13
H -1.25 -1.13 0.23
C 0.13 -3.45 0.47
C 0.92 -1.09 0.16
C -0.38 -0.52 0.10
C 0.50 3.07 -0.60

Rotational constants (GHz): 0.395, 0.258, 0.158

### CC(=O)Nc1cc(/C=N/C2CCCC2)cc(S)c1[N+](=O)[O-], C14H17N3O3S

38
C14H17N3O3S
H 4.45 3.17 3.56
O 4.51 -0.48 3.13
C 2.16 0.48 1.87
H -3.72 0.63 -4.39
H -3.71 -0.97 -5.09
H 0.80 1.82 0.91
N -1.30 -0.71 -1.26
C 0.81 -1.55 0.47
H -4.19 -0.49 -0.90
H -1.40 -0.03 -4.05
C 1.84 -1.90 1.33
H -3.47 -1.97 -1.50
H 3.10 3.49 4.65
N 3.58 -1.26 2.93
C 2.51 -0.88 2.02
C 1.10 0.79 1.01
O 1.47 3.29 2.29
H 1.67 -3.94 0.35
C -2.17 -0.62 -3.57
C -0.67 0.15 -0.58
C -2.38 -0.25 -2.10
C 2.48 2.79 2.74
H -0.92 1.22 -0.61
H 0.27 -2.31 -0.09
H -1.87 -1.67 -3.61
H -5.36 -0.17 -2.95
H -2.49 0.84 -2.02
S 2.30 -3.60 1.48
H 3.42 4.60 3.32
C -4.54 -0.87 -3.05
N 2.85 1.47 2.56
C 0.44 -0.22 0.32
C -3.70 -0.94 -1.76
O 3.51 -2.36 3.46
H 3.71 1.17 2.97
C 3.44 3.56 3.61
H -4.98 -1.84 -3.27
C -3.56 -0.42 -4.16

Rotational constants (GHz): 0.414, 0.132, 0.104